## Electron affinities of radicals (computed, isolated molecules, 298.15 K, machine-learned potential, ±0.02 eV)

radical,anion,electron affinity (eV)
CSC1CCCC([O])N1,CSC1CCCC([O-])N1,2.376
O=C([N]Br)NCCl,O=C([N-]Br)NCCl,3.221